**Conformers (computed, gas phase, atoms numbered as in the SMILES, hydrogens last, machine-learned potential, ±0.4 kJ/mol)**

O=C(/C=C/[C@@H](O)F)C1CC1:

| conformer | shape | ΔE (kJ/mol) |
| --- | --- | --- |
| 1 | O1-C2-C3-C4 -5°; C3-C4-C5-O6 10°; C4-C5-O6-H14 -172°; O1-C2-C8-C9 -34° | 0.0 |
| 2 | O1-C2-C3-C4 3°; C3-C4-C5-O6 117°; C4-C5-O6-H14 48°; O1-C2-C8-C9 38° | 1.2 |
| 3 | O1-C2-C3-C4 -2°; C3-C4-C5-O6 129°; C4-C5-O6-H14 -174°; O1-C2-C8-C9 34° | 2.2 |
| 4 | O1-C2-C3-C4 2°; C3-C4-C5-O6 118°; C4-C5-O6-H14 48°; O1-C2-C8-C9 145° | 7.9 |

O=C(/C=C\[C@@H](O)F)[C@@H]1CO1:

| conformer | shape | ΔE (kJ/mol) |
| --- | --- | --- |
| 1 | O1-C2-C3-C4 31°; C3-C4-C5-O6 -62°; C4-C5-O6-H14 53°; O1-C2-C8-C9 -132°; hydrogen bond O6-H···O1 1.81 Å | 0.0 |
| 2 | O1-C2-C3-C4 -121°; C3-C4-C5-O6 -102°; C4-C5-O6-H14 56°; O1-C2-C8-C9 -120°; hydrogen bond O6-H···O10 1.94 Å | 5.9 |
| 3 | O1-C2-C3-C4 -7°; C3-C4-C5-O6 100°; C4-C5-O6-H14 -167°; O1-C2-C8-C9 -130° | 7.3 |
| 4 | O1-C2-C3-C4 -15°; C3-C4-C5-O6 78°; C4-C5-O6-H14 -79°; O1-C2-C8-C9 40°; hydrogen bond O6-H···O1 2.08 Å | 14.9 |